# Geometry and vibrations, calculated (gas phase, Å, at the energy minimum)

## CP(C)[C@@H]1CCC[C@@H]2SCO[C@H]2N1, C9H18NOPS

Harmonic vibrations (cm^-1): 44, 52, 83, 122, 150, 180, 201, 207, 232, 249, 262, 296, 314, 334, 355, 376, 448, 481, 500, 566, 588, 684, 728, 736, 742, 765, 809, 826, 833, 845, 878, 911, 946, 960, 968, 969, 985, 1027, 1075, 1089, 1122, 1136, 1147, 1172, 1189, 1235, 1248, 1259, 1270, 1287, 1306, 1321, 1329, 1338, 1361, 1362, 1384, 1387, 1396, 1403, 1464, 1471, 1480, 1485, 1487, 1490, 1498, 1501, 1519, 2945, 2965, 3025, 3026, 3027, 3029, 3032, 3037, 3057, 3071, 3075, 3086, 3114, 3121, 3123, 3127, 3145, 3531
Zero-point energy: 7.278 eV
Entropy at 298.15 K (vibrations below 60 cm^-1 counted as 60): 492.6 J/(mol K)
Rotational constants (GHz): 1.156, 0.373, 0.312

31
CP(C)[C@@H]1CCC[C@@H]2SCO[C@H]2N1 C9H18NOPS
C -0.4383 2.5445 1.9662
P -1.8177 1.3918 1.5973
C -2.5961 2.3101 0.2097
C -0.8897 0.0761 0.6556
C 0.0716 -0.6275 1.6212
C 0.3110 -2.1035 1.3007
C 1.1479 -2.3771 0.0557
C 0.6236 -1.6858 -1.1954
S 1.5448 -2.2018 -2.6790
C 1.8415 -0.4561 -3.1545
O 0.9014 0.3171 -2.4663
C 0.8243 -0.1593 -1.1390
N -0.2143 0.6282 -0.5176
H -0.8569 3.4913 2.3068
H 0.1796 2.1454 2.7692
H 0.1745 2.7134 1.0810
H -3.1536 3.1526 0.6169
H -3.3063 1.6655 -0.3096
H -1.8586 2.6890 -0.4985
H -1.6595 -0.6574 0.3733
H -0.3587 -0.5713 2.6237
H 1.0153 -0.0768 1.6594
H 0.8033 -2.5761 2.1526
H -0.6622 -2.5913 1.1973
H 1.1911 -3.4536 -0.1147
H 2.1786 -2.0470 0.2127
H -0.4333 -1.9084 -1.3524
H 1.6852 -0.3246 -4.2202
H 2.8589 -0.1730 -2.8786
H 1.7828 0.0249 -0.6331
H -0.8900 0.8406 -1.2405

## Cc1ccc(N2C[C@@H]2C2CC2)cc1, C12H15N

Harmonic vibrations (cm^-1): 24, 42, 54, 82, 106, 164, 227, 263, 316, 336, 384, 417, 418, 465, 530, 560, 649, 702, 726, 763, 814, 817, 834, 838, 841, 916, 923, 942, 952, 975, 996, 1000, 1008, 1034, 1051, 1065, 1074, 1085, 1121, 1130, 1131, 1158, 1191, 1202, 1215, 1222, 1243, 1246, 1309, 1322, 1335, 1356, 1418, 1441, 1474, 1475, 1497, 1503, 1510, 1530, 1553, 1624, 1663, 3036, 3101, 3106, 3113, 3124, 3141, 3146, 3168, 3168, 3176, 3186, 3190, 3209, 3229, 3242
Zero-point energy: 6.546 eV
Entropy at 298.15 K (vibrations below 60 cm^-1 counted as 60): 463.1 J/(mol K)
Rotational constants (GHz): 2.180, 0.382, 0.337

28
Cc1ccc(N2C[C@@H]2C2CC2)cc1 C12H15N
C -4.0473 -1.7214 -1.6301
C -2.8790 -1.1134 -0.9059
C -2.7820 -1.1729 0.4828
C -1.7208 -0.5833 1.1609
C -0.7239 0.0852 0.4546
N 0.3231 0.7531 1.1248
C 1.0876 0.0179 2.1277
C 1.6932 0.3654 0.8159
C 2.6956 1.4471 0.6570
C 3.1949 1.7744 -0.7217
C 4.0962 1.0770 0.2602
C -0.8071 0.1494 -0.9359
C -1.8707 -0.4456 -1.6011
H -4.4337 -2.5878 -1.0961
H -4.8624 -1.0030 -1.7282
H -3.7652 -2.0381 -2.6329
H -3.5466 -1.6920 1.0470
H -1.6642 -0.6376 2.2399
H 1.3569 0.5849 3.0079
H 0.8181 -1.0178 2.2955
H 1.7963 -0.4624 0.1182
H 2.5765 2.2741 1.3430
H 3.4000 2.8072 -0.9558
H 2.8035 1.1895 -1.5418
H 4.3037 0.0301 0.0928
H 4.9110 1.6381 0.6903
H -0.0367 0.6722 -1.4875
H -1.9172 -0.3905 -2.6813

## CN(CC1CCC1)C(=O)CC(F)(F)F, C9H14F3NO

Harmonic vibrations (cm^-1): 22, 30, 41, 74, 95, 103, 129, 159, 180, 242, 271, 313, 343, 363, 433, 460, 512, 532, 546, 583, 629, 636, 733, 767, 797, 819, 867, 890, 914, 940, 952, 969, 981, 1012, 1078, 1088, 1122, 1138, 1153, 1178, 1203, 1207, 1230, 1261, 1263, 1266, 1282, 1283, 1294, 1304, 1340, 1363, 1377, 1414, 1455, 1476, 1484, 1486, 1493, 1496, 1502, 1520, 1544, 1718, 3036, 3040, 3047, 3055, 3067, 3071, 3100, 3106, 3114, 3123, 3127, 3137, 3164, 3188
Zero-point energy: 6.244 eV
Entropy at 298.15 K (vibrations below 60 cm^-1 counted as 60): 504.0 J/(mol K)
Rotational constants (GHz): 1.212, 0.389, 0.363

28
CN(CC1CCC1)C(=O)CC(F)(F)F C9H14F3NO
C -0.9348 2.0106 -0.1397
N 0.1136 1.1108 -0.5770
C -0.3066 0.0472 -1.4838
C -1.0334 -1.0714 -0.7693
C -1.3498 -2.3490 -1.5787
C -1.0164 -3.1729 -0.3154
C -0.2365 -1.9525 0.2215
C 1.3878 1.0781 -0.1087
O 2.2039 0.2441 -0.4696
C 1.8254 2.1315 0.9014
C 1.5309 1.7258 2.3234
F 2.0013 2.6410 3.1800
F 0.2128 1.6148 2.5556
F 2.0832 0.5574 2.6406
H -0.5326 2.8635 0.3915
H -1.4732 2.3735 -1.0151
H -1.6412 1.5069 0.5204
H 0.5866 -0.3434 -1.9652
H -0.9485 0.4951 -2.2466
H -1.9440 -0.7001 -0.2935
H -0.6015 -2.5030 -2.3572
H -2.3422 -2.4481 -2.0130
H -0.4707 -4.1035 -0.4492
H -1.9098 -3.3668 0.2761
H -0.3118 -1.7226 1.2822
H 0.8146 -1.9863 -0.0614
H 1.3879 3.1125 0.7405
H 2.9051 2.2068 0.8104

## CC(=O)c1cccc(-c2ccco2)c1, C12H10O2

Harmonic vibrations (cm^-1): 32, 43, 102, 104, 157, 175, 225, 273, 297, 379, 414, 449, 492, 502, 596, 604, 617, 678, 692, 700, 748, 790, 804, 824, 882, 900, 926, 935, 937, 980, 1001, 1014, 1034, 1047, 1076, 1100, 1112, 1123, 1190, 1192, 1256, 1274, 1310, 1324, 1347, 1392, 1414, 1478, 1482, 1488, 1502, 1545, 1616, 1641, 1657, 1747, 3048, 3119, 3168, 3191, 3205, 3208, 3217, 3260, 3271, 3294
Zero-point energy: 5.120 eV
Entropy at 298.15 K (vibrations below 60 cm^-1 counted as 60): 451.3 J/(mol K)
Rotational constants (GHz): 1.667, 0.381, 0.310

24
CC(=O)c1cccc(-c2ccco2)c1 C12H10O2
C -3.8676 1.5635 -0.1297
C -2.8708 0.4390 -0.2486
O -3.2303 -0.6874 -0.5260
C -1.4238 0.7415 -0.0197
C -0.9733 2.0250 0.2930
C 0.3833 2.2502 0.4941
C 1.2917 1.2065 0.3871
C 0.8509 -0.0849 0.0766
C 1.7943 -1.1879 -0.0325
C 1.6518 -2.5150 -0.3077
C 2.9632 -3.0800 -0.2673
C 3.8025 -2.0584 0.0283
O 3.1109 -0.8982 0.1751
C -0.5103 -0.3038 -0.1256
H -4.8615 1.1692 -0.3122
H -3.8245 2.0107 0.8630
H -3.6439 2.3468 -0.8539
H -1.6703 2.8457 0.3802
H 0.7351 3.2429 0.7359
H 2.3453 1.3836 0.5437
H 0.7291 -3.0273 -0.5139
H 3.2412 -4.1049 -0.4350
H 4.8656 -1.9900 0.1624
H -0.8888 -1.2869 -0.3672

## N#CCC/N=C\[SiH3], C4H8N2Si

Harmonic vibrations (cm^-1): 43, 81, 104, 157, 233, 253, 365, 412, 484, 560, 600, 652, 772, 835, 859, 906, 930, 962, 965, 1023, 1049, 1090, 1238, 1262, 1360, 1372, 1384, 1470, 1503, 1649, 2250, 2269, 2276, 2298, 3000, 3070, 3074, 3093, 3127
Zero-point energy: 3.040 eV
Entropy at 298.15 K (vibrations below 60 cm^-1 counted as 60): 384.8 J/(mol K)
Rotational constants (GHz): 3.117, 1.425, 1.151

15
N#CCC/N=C\[SiH3] C4H8N2Si
N -1.4129 -0.9958 -2.2677
C -0.8979 -1.4571 -1.3412
C -0.2206 -1.9987 -0.1631
C 0.4333 -0.8876 0.6587
N -0.6029 -0.0465 1.2231
C -0.6341 1.1876 0.8932
Si 0.5454 2.1477 -0.2454
H 0.5289 -2.7170 -0.4920
H -0.9528 -2.5201 0.4513
H 0.9752 -1.3505 1.4830
H 1.1559 -0.3464 0.0372
H -1.4526 1.7529 1.3413
H 0.0650 3.5394 -0.2799
H 0.5554 1.5775 -1.6037
H 1.9147 2.1147 0.3053

## NC(=O)[C@@H]1[C@@H](C(N)=O)CCC[C@H]1NO, C8H15N3O3

Harmonic vibrations (cm^-1): 44, 61, 68, 94, 132, 165, 177, 215, 223, 270, 284, 295, 318, 337, 347, 410, 412, 476, 489, 500, 587, 610, 634, 642, 669, 753, 759, 841, 857, 871, 887, 902, 954, 982, 1015, 1061, 1073, 1083, 1106, 1108, 1123, 1140, 1161, 1197, 1234, 1253, 1262, 1295, 1313, 1333, 1346, 1352, 1372, 1377, 1385, 1408, 1431, 1437, 1493, 1495, 1501, 1510, 1629, 1633, 1738, 1749, 3019, 3022, 3034, 3037, 3046, 3079, 3084, 3087, 3096, 3488, 3569, 3607, 3714, 3749, 3845
Zero-point energy: 6.717 eV
Entropy at 298.15 K (vibrations below 60 cm^-1 counted as 60): 495.7 J/(mol K)
Rotational constants (GHz): 0.894, 0.617, 0.446

29
NC(=O)[C@@H]1[C@@H](C(N)=O)CCC[C@H]1NO C8H15N3O3
N 0.7483 -0.4202 -2.7680
C -0.2082 0.1362 -1.9928
O -1.2840 0.5104 -2.4386
C 0.1471 0.2722 -0.5179
C -0.1858 -1.0243 0.2378
C 0.6197 -2.1972 -0.2894
N -0.0451 -3.3739 -0.3653
O 1.8015 -2.1016 -0.5828
C 0.1294 -0.8701 1.7318
C -0.6174 0.3118 2.3329
C -0.2978 1.5945 1.5777
C -0.6137 1.4532 0.0980
N -0.3928 2.7207 -0.5918
O 1.0314 2.9176 -0.7250
H 1.5544 -0.8485 -2.3455
H 0.5254 -0.6056 -3.7291
H 1.2197 0.4483 -0.4247
H -1.2546 -1.2323 0.1196
H 0.4529 -4.1882 -0.6754
H -1.0257 -3.4373 -0.1744
H 1.2071 -0.7225 1.8360
H -0.1233 -1.7942 2.2551
H -0.3565 0.4171 3.3863
H -1.6939 0.1211 2.2896
H -0.8669 2.4344 1.9764
H 0.7627 1.8326 1.6902
H -1.6844 1.2680 -0.0292
H -0.7049 2.5947 -1.5497
H 1.1554 3.7830 -0.3319